Isomers, calculated (gas phase, 298.15 K, ±0.2 kcal/mol)

C8H13NO3Si

| isomer | ΔH relative to the lowest isomer listed (kcal/mol) |
| --- | --- |
| C[Si](C)(C)[C@H]1C(=O)NC(=O)[C@@H]1C=O | 0.0 |
| C[Si](C)(C)[C@H]1C(=O)NC(=O)[C@H]1C=O | 3.7 |

C12H16FN3O

| isomer | ΔH relative to the lowest isomer listed (kcal/mol) |
| --- | --- |
| C=C(c1n[nH]nc1C=O)[C@H](C)[C@H]1CC[C@H](F)C1 | 0.0 |
| C=C(c1n[nH]nc1C=O)[C@H](C)[C@@H]1CC[C@H](F)C1 | 0.3 |
| C=C(c1n[nH]nc1C=O)[C@H](C)[C@H]1CC[C@@H](F)C1 | 0.5 |
| C=C(c1n[nH]nc1C=O)[C@H](C)[C@@H]1CC[C@@H](F)C1 | 0.7 |

C9H9NO

| isomer | ΔH relative to the lowest isomer listed (kcal/mol) |
| --- | --- |
| N#C[C@H]1CC[C@@H]1c1ccco1 | 0.0 |
| N#C[C@H]1CC[C@H]1c1ccco1 | 1.8 |